# Isomers of C14H22F3NO3S3 (calculated, isolated molecules, 298.15 K, ±0.3 kcal/mol)

isomer,relative enthalpy (kcal/mol)
COC(=O)[C@@]1(OCN[C@@H]2CSCC[C@H](C(F)(F)F)S2)CCC[C@@H]1S,0.0
COC(=O)[C@@]1(OCN[C@@H]2CSCC[C@@H](C(F)(F)F)S2)CCC[C@@H]1S,1.1
COC(=O)[C@@]1(OCN[C@H]2CSCC[C@@H](C(F)(F)F)S2)CCC[C@@H]1S,1.1
COC(=O)[C@@]1(OCN[C@H]2CSCC[C@H](C(F)(F)F)S2)CCC[C@@H]1S,1.3